Reaction enthalpies from bond strengths, calculated (isolated molecules, 298.15 K, bond dissociation enthalpies in kcal/mol, from a machine-learned potential, ±0.5 kcal/mol)

CCC(=C=O)CB(O)O + ammonia (N) -> NCB(O)O + CCC=C=O; broken C-C in CCC(=C=O)CB(O)O 85.3, N-H in ammonia (N) 107.2; formed C-N in NCB(O)O 81.8, C-H in CCC=C=O 101.0; ΔH 192.5 - 182.8 = 9.7 kcal/mol

CCC(=C=O)c1ccncc1 + bromine (BrBr) -> O=C=C(CBr)c1ccncc1 + bromomethane (CBr); broken C-C in CCC(=C=O)c1ccncc1 80.4, Br-Br in bromine (BrBr) 46.0; formed C-Br in O=C=C(CBr)c1ccncc1 60.7, C-Br in bromomethane (CBr) 70.2; ΔH 126.4 - 130.9 = -4.5 kcal/mol

CCC(C)=C=O + bromine (BrBr) -> CC(=C=O)CCBr + hydrogen bromide (Br); broken C-H in CCC(C)=C=O 101.8, Br-Br in bromine (BrBr) 46.0; formed C-Br in CC(=C=O)CCBr 71.1, H-Br in hydrogen bromide (Br) 87.2; ΔH 147.8 - 158.3 = -10.5 kcal/mol

CCCC(=C=O)c1ccncc1 + hydrogen peroxide (OO) -> CCCC(O)=C=O + Oc1ccncc1; broken C-C in CCCC(=C=O)c1ccncc1 105.3, O-O in hydrogen peroxide (OO) 50.1; formed C-O in CCCC(O)=C=O 86.6, C-O in Oc1ccncc1 112.4; ΔH 155.4 - 199.0 = -43.6 kcal/mol

CN(C)CC(S)=C=O + hydrogen chloride (Cl) -> CN(CCl)CC(S)=C=O + hydrogen ([H][H]); broken C-H in CN(C)CC(S)=C=O 92.8, Cl-H in hydrogen chloride (Cl) 103.0; formed C-Cl in CN(CCl)CC(S)=C=O 82.0, H-H in hydrogen ([H][H]) 104.1; ΔH 195.8 - 186.1 = 9.7 kcal/mol